Calculated bond lengths and angles (gas phase, atoms numbered as in the SMILES, hydrogens last)

c1cnc(CO[C@H]2NCC[C@@H]3CCCC[C@]34CCCC[C@H]24)cn1

bond	length (Å)
C1:C2	1.387
C2:N3	1.336
N3:C4	1.334
C4-C5	1.506
C5-O6	1.417
O6-C7	1.419
C7-N8	1.455
N8-C9	1.453
C9-C10	1.528
C10-C11	1.538
C11-C12	1.537
C12-C13	1.521
C13-C14	1.519
C14-C15	1.522
C15-C16	1.546
C16-C17	1.543
C17-C18	1.525
C18-C19	1.522
C19-C20	1.523
C20-C21	1.536
C4:C22	1.397
C22:N23	1.330
N23:C1	1.336
C21-C7	1.532
C16-C11	1.566
C21-C16	1.562

angle	value (degrees)
C2-C1-N23	122.0
C1-C2-N3	122.1
C2-N3-C4	116.3
N3-C4-C5	117.9
N3-C4-C22	121.3
C5-C4-C22	120.8
C4-C5-O6	112.3
C5-O6-C7	113.4
O6-C7-N8	109.6
O6-C7-C21	108.5
N8-C7-C21	109.3
C7-N8-C9	114.7
N8-C9-C10	110.3
C9-C10-C11	114.7

c1cnc(COc2ccnnn2)cn1

bond	length (Å)
C1:C2	1.391
C2:N3	1.331
N3:C4	1.336
C4-C5	1.501
C5-O6	1.442
O6-C7	1.333
C7:C8	1.395
C8:C9	1.368
C9:N10	1.350
N10:N11	1.304
N11:N12	1.336
C4:C13	1.394
C13:N14	1.333
N14:C1	1.332
N12:C7	1.324

angle	value (degrees)
C2-C1-N14	122.1
C1-C2-N3	122.0
C2-N3-C4	116.2
N3-C4-C5	116.3
N3-C4-C13	121.6
C5-C4-C13	122.1
C4-C5-O6	111.4
C5-O6-C7	117.4
O6-C7-C8	118.1
O6-C7-N12	119.8
C8-C7-N12	122.1
C7-C8-C9	114.4
C8-C9-N10	122.8
C9-N10-N11	119.3